## Computed reaction thermochemistry (gas phase, 298.15 K, machine-learned potential, ±0.03 eV)

| reaction | reaction enthalpy (eV) | Gibbs energy of reaction (eV) |
| --- | --- | --- |
| O=C(Cl)COc1cccc([N+](=O)[O-])c1 + O → O=C(Cl)COc1ccccc1 + O[N+](=O)[O-] | 1.304 | 1.236 |
| CCOc1ccccc1 + O=CCl → O=C(Cl)COc1ccccc1 + C | -0.271 | -0.167 |
| O=C(Cl)COc1ccc(Cl)cc1 + Cl → O=C(Cl)COc1ccccc1 + ClCl | 1.245 | 1.220 |
| O=C(Cl)COc1cccc(Cl)c1 + Cl → O=C(Cl)COc1ccccc1 + ClCl | 1.260 | 1.234 |
| Nc1cnc(C(=O)CCl)cn1 + Cl → CC(=O)c1cnc(N)cn1 + ClCl | 1.056 | 1.026 |
| CC(=O)c1ncc(N)nc1[N+](=O)[O-] + O → CC(=O)c1cnc(N)cn1 + O[N+](=O)[O-] | 0.962 | 0.901 |
| CC(O)(O)c1cnc(N)cn1 → CC(=O)c1cnc(N)cn1 + O | 0.131 | -0.391 |
| CC(=O)c1ncc(N)nc1Cl + Cl → CC(=O)c1cnc(N)cn1 + ClCl | 1.096 | 1.066 |
| CC(C)COC(=O)C(O)C(C)Cl → C=CC(O)C(=O)OCC(C)C + Cl | 0.768 | 0.276 |
| C=CC(O)C(=O)O + CC(C)CO → C=CC(O)C(=O)OCC(C)C + O | -0.250 | -0.166 |
| C=CC(C)O + CC(C)COC=O → C=CC(O)C(=O)OCC(C)C + C | -0.375 | -0.255 |
| C=CC(=O)C(=O)OCC(C)C + [H][H] → C=CC(O)C(=O)OCC(C)C | -0.894 | -0.491 |